**Isomers of C10H19N3 (calculated, gas phase, 298.15 K, ±1 kJ/mol)**

| isomer | enthalpy above the lowest of these (kJ/mol) |
| --- | --- |
| C1CN[C@H]2CCN[C@@]23NCC[C@@H]3C1 | 80.1 |
| C1CN[C@H]2CCN[C@@]23NCC[C@H]3C1 | 12.3 |
| C1CN[C@H]2CCN[C@]23NCC[C@H]3C1 | 11.2 |
| C1CN[C@H]2CCN[C@]23NCC[C@@H]3C1 | 0.0 |